Proton affinities (calculated, isolated molecules, 298.15 K, ±2 kJ/mol)

C=CC(OC=N)C(F)F:

ion formed: atom, proton affinity (kJ/mol)
C=CC(OC=[NH2+])C(F)F: N, 909
C=CC([OH+]C=N)C(F)F: O, 744

CN(C)c1csc(C(F)(F)F)n1:

C[NH+](C)c1csc(C(F)(F)F)n1: N, 893

NCC(C=O)c1ccco1:

[NH3+]CC(C=O)c1ccco1: N, 951